Tautomeric equilibria, computed (isolated molecules, 298.15 K, ±0.5 kcal/mol)

| tautomer A | tautomer B | ΔH (A to B) (kcal/mol) | ΔG (A to B) (kcal/mol) | B at equilibrium (%) |
| --- | --- | --- | --- | --- |
| CC(=O)OC(=O)CC#N | CC(=O)OC(O)=CC#N | 10.9 | 11.1 | <1 |
| CC(=O)OC(=O)CC#N | C=C(O)OC(=O)CC#N | 19.8 | 20.4 | <1 |
| CC(=O)OC(=O)CC#N | C=C(O)OC(O)=CC#N | 36.8 | 37.3 | <1 |
| CC(=O)OC(=O)CC(=O)O | CC(=O)OC(=O)C=C(O)O | 8.3 | 9.0 | <1 |
| CC(=O)OC(=O)CC(=O)O | CC(=O)OC(O)=CC(=O)O | 6.0 | 6.7 | <1 |
| CC(=O)OC(=O)CC(=O)O | C=C(O)OC(=O)CC(=O)O | 19.7 | 20.0 | <1 |
| CC(=O)OC(=O)CC(=O)O | C=C(O)OC(=O)C=C(O)O | 25.9 | 27.4 | <1 |
| CC(=O)OC(=O)CC(C)C | C=C(O)OC(=O)CC(C)C | 18.0 | 19.1 | <1 |
| CC(=O)OC(=O)CC(C)C | C=C(O)OC(O)=CC(C)C | 44.3 | 44.7 | <1 |
| CC(=O)OC(=O)CC(C)C | CC(=O)OC(O)=CC(C)C | 16.8 | 17.0 | <1 |
| CC(=O)OC(=O)CC(N)=O | C=C(O)OC(O)=CC(=N)O | 42.4 | 43.5 | <1 |
| CC(=O)OC(=O)CC(N)=O | C=C(O)OC(=O)CC(N)=O | 19.2 | 19.9 | <1 |
| CC(=O)OC(=O)CC(N)=O | CC(=O)OC(O)=CC(N)=O | 5.0 | 5.1 | <1 |
| CC(=O)OC(=O)CC(N)=O | CC(=O)OC(=O)CC(=N)O | 12.4 | 12.4 | <1 |